Calculated positions (Å), relaxed molecules. Atoms in no particular order

atom  x (Å)   y (Å)   z (Å)
H1    1.921   -0.387  2.832
C2    1.679   3.662   3.164
C3    1.832   -0.551  1.768
H4    3.105   5.116   0.648
C5    1.983   2.020   1.438
C6    0.017   -0.917  -0.016
H7    0.739   -1.464  -0.613
C8    -1.905  -1.766  -1.383
C9    -3.887  -2.248  -2.708
N10   2.232   4.645   2.447
H11   2.315   0.528   -0.094
C12   1.533   2.358   2.714
H13   -0.178  -2.955  -1.877
C14   2.660   4.317   1.227
C15   1.854   0.658   0.877
H16   -0.168  0.382   1.712
C17   -1.829  -3.452  -3.126
H18   2.312   -1.446  1.399
C19   -3.248  -1.540  -1.696
H20   -1.976  -0.404  0.300
C21   -3.160  -3.192  -3.407
H22   1.074   1.624   3.363
C23   0.563   -0.120  1.091
H24   2.929   2.846   -0.312
H25   -4.924  -2.076  -2.954
C26   2.560   3.041   0.686
H27   1.336   3.934   4.154
C28   -1.288  -0.985  -0.305
H29   -1.303  -4.207  -3.691
F30   -3.764  -3.888  -4.385
C31   -1.211  -2.739  -2.111
H32   -3.802  -0.795  -1.141

Bonds of each atom but hydrogen, with their lengths:
C2: N10 1.336, C12 1.387, H27 1.082
C3: H1 1.080, C15 1.502, H18 1.081, C23 1.501
C5: C12 1.395, C15 1.479, C26 1.393
C6: H7 1.085, C23 1.469, C28 1.338
C8: C19 1.397, C28 1.467, C31 1.399
C9: C19 1.391, C21 1.381, H25 1.080
N10: C2 1.336, C14 1.334
C12: C2 1.387, C5 1.395, H22 1.082
C14: H4 1.082, N10 1.334, C26 1.390
C15: C3 1.502, C5 1.479, H11 1.083, C23 1.522
C17: C21 1.385, H29 1.080, C31 1.386
C19: C8 1.397, C9 1.391, H32 1.082
C21: C9 1.381, C17 1.385, F30 1.344
C23: C3 1.501, C6 1.469, C15 1.522, H16 1.083
C26: C5 1.393, C14 1.390, H24 1.082
C28: C6 1.338, C8 1.467, H20 1.085
F30: C21 1.344
C31: C8 1.399, H13 1.081, C17 1.386

Double bond: C6=C28
Aromatic bonds: C2:N10, C2:C12, C5:C12, C5:C26, C8:C19, C8:C31, C9:C19, C9:C21, N10:C14, C14:C26, C17:C21, C17:C31

SMILES: Fc1ccc(/C=C/[C@H]2C[C@@H]2c2ccncc2)cc1

Atoms in the order of the SMILES: F30, C21, C17, C31, C8, C28, C6, C23, C3, C15, C5, C12, C2, N10, C14, C26, C19, C9

atom  x (Å)   y (Å)   z (Å)
C1    -0.085  0.152   0.855
C2    0.929   0.694   -0.130
C3    -0.973  -0.884  0.563
H4    -0.944  -1.371  -0.401
C5    1.815   -1.644  -0.522
O6    1.430   -2.731  -0.861
C7    0.530   -0.518  -2.336
C8    -0.156  0.747   2.117
H9    -1.092  0.114   -3.484
C10   -1.942  -0.699  2.736
H11   0.715   -1.383  -2.959
H12   -1.047  2.363   -2.446
C13   -0.468  0.319   -2.623
C14   0.371   1.907   -0.888
C15   1.451   -0.324  -1.163
H16   0.531   1.546   2.365
H17   1.175   2.334   -1.494
H18   0.061   2.669   -0.173
F19   -2.838  -1.113  3.649
H20   2.854   -2.342  0.863
H21   2.403   0.072   -1.534
C22   -1.081  0.332   3.067
C23   -0.791  1.526   -1.795
H24   -1.684  1.322   -1.196
O25   2.679   -1.465  0.500
H26   1.786   1.026   0.456
H27   -2.590  -2.123  1.286
H28   -1.136  0.787   4.045
C29   -1.905  -1.317  1.504

Bonds of each atom but hydrogen, with their lengths:
C1: C2 1.514, C3 1.395, C8 1.397
C2: C1 1.514, C14 1.535, C15 1.541, H26 1.090
C3: C1 1.395, H4 1.080, C29 1.393
C5: O6 1.202, C15 1.512, O25 1.350
O6: C5 1.202
C7: H11 1.082, C13 1.334, C15 1.504
C8: C1 1.397, H16 1.083, C22 1.389
C10: F19 1.345, C22 1.383, C29 1.379
C13: C7 1.334, H9 1.083, C23 1.499
C14: C2 1.535, H17 1.094, H18 1.090, C23 1.523
C15: C2 1.541, C5 1.512, C7 1.504, H21 1.096
F19: C10 1.345
C22: C8 1.389, C10 1.383, H28 1.080
C23: H12 1.091, C13 1.499, C14 1.523, H24 1.094
O25: C5 1.350, H20 0.965
C29: C3 1.393, C10 1.379, H27 1.080

Double bonds: C5=O6, C7=C13
Aromatic bonds: C1:C3, C1:C8, C3:C29, C8:C22, C10:C22, C10:C29

SMILES: O=C(O)[C@H]1C=CCC[C@H]1c1ccc(F)cc1

Atoms in the order of the SMILES: O6, C5, O25, C15, C7, C13, C23, C14, C2, C1, C3, C29, C10, F19, C22, C8

atom  x (Å)   y (Å)   z (Å)
H1    1.916   0.434   -1.254
C2    -1.059  -0.202  1.825
F3    1.171   -1.247  -2.032
H4    -1.958  -0.635  1.392
S5    0.374   -0.716  0.874
C6    0.981   0.050   -1.652
H7    -1.035  -0.354  -1.054
H8    -0.914  -0.577  2.835
C9    -0.142  0.124   -0.652
H10   -1.104  0.885   1.833
O11   1.531   0.064   1.372
H12   -0.341  1.164   -0.397
Cl13  0.580   1.008   -3.089

Bonds of each atom but hydrogen, with their lengths:
C2: H4 1.088, S5 1.795, H8 1.087, H10 1.088
F3: C6 1.365
S5: C2 1.795, C9 1.817, O11 1.482
C6: H1 1.086, F3 1.365, C9 1.506, Cl13 1.773
C9: S5 1.817, C6 1.506, H7 1.090, H12 1.089
O11: S5 1.482
Cl13: C6 1.773

Double bond: S5=O11

SMILES: C[S@](=O)C[C@@H](F)Cl

Atoms in the order of the SMILES: C2, S5, O11, C9, C6, F3, Cl13

atom  x (Å)   y (Å)   z (Å)
C1    -0.026  -0.276  0.660
H2    -0.654  0.780   -2.426
H3    -2.850  -0.509  -2.344
H4    2.746   1.768   0.188
H5    -2.098  -1.821  -3.256
H6    -0.348  1.783   0.800
H7    3.303   2.483   1.707
H8    0.524   2.866   3.032
C9    0.294   0.950   1.080
H10   2.036   0.371   2.121
H11   -0.042  -2.931  -2.413
C12   -0.133  -0.176  -2.350
C13   -0.180  -2.496  -1.422
H14   0.440   1.280   3.802
H15   1.952   2.196   3.822
H16   -1.792  0.356   -0.323
O17   -2.078  -1.506  0.542
H18   1.902   3.156   0.874
H19   0.596   -1.121  0.938
C20   1.078   1.945   3.220
H21   0.841   0.005   -1.897
H22   -0.725  -3.209  -0.806
H23   0.808   -2.343  -0.989
C24   2.420   2.228   1.120
C25   -0.949  -1.182  -1.542
H26   0.026   -0.553  -3.361
C27   1.496   1.296   1.903
H28   -2.883  -2.155  -1.705
C29   -2.278  -1.434  -2.252
C30   -1.242  -0.580  -0.158
H31   -2.183  -1.175  1.436

Bonds of each atom but hydrogen, with their lengths:
C1: C9 1.335, H19 1.085, C30 1.497
C9: C1 1.335, H6 1.088, C27 1.497
C12: H2 1.091, H21 1.089, C25 1.527, H26 1.091
C13: H11 1.091, H22 1.089, H23 1.090, C25 1.527
O17: C30 1.431, H31 0.959
C20: H8 1.091, H14 1.090, H15 1.091, C27 1.527
C24: H4 1.089, H7 1.091, H18 1.091, C27 1.528
C25: C12 1.527, C13 1.527, C29 1.528, C30 1.537
C27: C9 1.497, H10 1.093, C20 1.527, C24 1.528
C29: H3 1.091, H5 1.091, C25 1.528, H28 1.089
C30: C1 1.497, H16 1.098, O17 1.431, C25 1.537

Double bond: C1=C9

SMILES: CC(C)/C=C/[C@H](O)C(C)(C)C

Atoms in the order of the SMILES: C20, C27, C24, C9, C1, C30, O17, C25, C12, C29, C13